Reaction enthalpies from bond strengths, computed (isolated molecules, 298.15 K, bond dissociation enthalpies in kJ/mol, machine-learned potential, ±3 kJ/mol):

COC(=O)C(=O)C1CCC(P(C)C)CC1N(C)c1ccncn1 + CCl (chloromethane) -> C (methane) + COC(=O)C(=O)C1CCC(P(C)C)CC1N(CCl)c1ccncn1; broken H-C in COC(=O)C(=O)C1CCC(P(C)C)CC1N(C)c1ccncn1 390.3, C-Cl in CCl (chloromethane) 349.7; formed H-C in C (methane) 438.0, C-Cl in COC(=O)C(=O)C1CCC(P(C)C)CC1N(CCl)c1ccncn1 320.4; ΔH 740.0 - 758.4 = -18.4 kJ/mol

COC(=O)C(=O)c1cccc(C=O)c1 + Br (hydrogen bromide) -> O=Cc1cccc(Br)c1 + COC(=O)C=O; broken C-C in COC(=O)C(=O)c1cccc(C=O)c1 409.2, Br-H in Br (hydrogen bromide) 364.7; formed C-Br in O=Cc1cccc(Br)c1 341.3, C-H in COC(=O)C=O 375.4; ΔH 773.9 - 716.7 = 57.2 kJ/mol